## Calculated isomers (isolated molecules, 298.15 K)

### C15H25NO3 (±0.04 eV)

isomer: enthalpy above the lowest of these (eV)
O=C(NC1CCCCC1)[C@@H]1CCC[C@@H]2OCOC[C@H]21: 0.000
CCOC(=O)[C@@H]1CCC[C@H]1/C=C/CC[C@@H](N)C(C)=O: 0.692
C(=C/[C@@]12NCCC[C@@H]1COCO2)/[C@@H]1CCCCCO1: 2.153
O/N=C/CCO[C@@H]1CC[C@@H]2[C@@H](CC1)[C@H]1OCCC[C@@H]21: 3.431

### C6H12N2O (±0.008 eV)

CC(C)[C@@H]1N[C@H]1C(N)=O: 0.000
CC(C)[C@@H]1N[C@@H]1C(N)=O: 0.018

### C6H10OS (±0.008 eV)

C1O[C@@H]2CC[C@@H]2CS1: 0.000
C1O[C@@H]2CC[C@H]2CS1: 0.187

### C7H10ClNOS (±0.02 eV)

N[C@@](O)(CCCl)c1cccs1: 0.000
C=C[C@@H](S/C=C\CCl)C(N)=O: 0.764
C=C[C@@H](NC(C)=O)S/C=C\Cl: 0.882
CSc1cc(Cl)c(N(C)C)o1: 1.355

### C8H8OS (±0.02 eV)

C=Cc1cscc1C(C)=O: 0.000
C=CCC(=S)c1ccco1: 0.989

### C4H7NSi (±0.007 eV)

C/C([SiH3])=C\C#N: 0.000
C/C([SiH3])=C/C#N: 0.063